**Reaction enthalpies from bond strengths (calculated, gas phase, 298.15 K, bond dissociation enthalpies in kcal/mol, ±0.5 kcal/mol)**

C=CCC(=O)C(=O)CC#N + ClCl (chlorine) -> C=CCl (vinyl chloride) + N#CCC(=O)C(=O)CCl: ΔH -16.4 kcal/mol
  broken: C-C in C=CCC(=O)C(=O)CC#N 92.7, Cl-Cl in ClCl (chlorine) 57.8
  formed: C-Cl in C=CCl (vinyl chloride) 94.6, C-Cl in N#CCC(=O)C(=O)CCl 72.3

C=CCC(=O)C=O + BrBr (bromine) -> C=CCC(=O)C(=O)Br + Br (hydrogen bromide): ΔH -18.0 kcal/mol
  broken: C-H in C=CCC(=O)C=O 88.3, Br-Br in BrBr (bromine) 46.0
  formed: C-Br in C=CCC(=O)C(=O)Br 65.1, H-Br in Br (hydrogen bromide) 87.2

CC#CC(=O)C(=O)OC + [H][H] (hydrogen) -> COC=O (methyl formate) + CC#CC=O: ΔH -5.9 kcal/mol
  broken: C-C in CC#CC(=O)C(=O)OC 77.2, H-H in [H][H] (hydrogen) 104.1
  formed: C-H in COC=O (methyl formate) 99.4, C-H in CC#CC=O 87.8

CC#CC(=O)C(=O)c1ccncc1 + N (ammonia) -> NC(=O)c1ccncc1 + CC#CC=O: ΔH -9.3 kcal/mol
  broken: C-C in CC#CC(=O)C(=O)c1ccncc1 70.6, N-H in N (ammonia) 107.2
  formed: C-N in NC(=O)c1ccncc1 99.3, C-H in CC#CC=O 87.8

CC#CC(=O)C=O + O (water) -> CC#CC(=O)O + C=O (formaldehyde): ΔH -4.8 kcal/mol
  broken: C-C in CC#CC(=O)C=O 70.2, O-H in O (water) 118.6
  formed: C-O in CC#CC(=O)O 105.5, C-H in C=O (formaldehyde) 88.1

CC(=O)C(=O)C(=O)Cc1ccccc1 + [H][H] (hydrogen) -> CC=O (acetaldehyde) + O=CC(=O)Cc1ccccc1: ΔH -3.9 kcal/mol
  broken: C-C in CC(=O)C(=O)C(=O)Cc1ccccc1 69.1, H-H in [H][H] (hydrogen) 104.1
  formed: C-H in CC=O (acetaldehyde) 89.1, C-H in O=CC(=O)Cc1ccccc1 88.0

CC(=O)C(=O)C(=O)F + [H][H] (hydrogen) -> F (hydrogen fluoride) + CC(=O)C(=O)C=O: ΔH -4.1 kcal/mol
  broken: F-C in CC(=O)C(=O)C(=O)F 106.8, H-H in [H][H] (hydrogen) 104.1
  formed: F-H in F (hydrogen fluoride) 136.3, C-H in CC(=O)C(=O)C=O 78.7

CC(=O)C(=O)C(C)(C)C + C (methane) -> CC(=O)C(C)=O + CC(C)C (isobutane): ΔH 2.3 kcal/mol
  broken: C-C in CC(=O)C(=O)C(C)(C)C 79.3, C-H in C (methane) 104.7
  formed: C-C in CC(=O)C(C)=O 84.9, C-H in CC(C)C (isobutane) 96.8